**Computed enthalpies of isomers (gas phase, 298.15 K, machine-learned potential, ±1.1 kJ/mol)**

**C15H17N3O2S2**

| isomer | enthalpy above the lowest of these (kJ/mol) |
| --- | --- |
| CSCc1ncsc1C(=O)N[C@@H]1[C@@H](N)[C@H]1Oc1ccccc1 | 7 |
| CSCc1ncsc1C(=O)N[C@@H]1[C@H](N)[C@@H]1Oc1ccccc1 | 4 |
| CSCc1ncsc1C(=O)N[C@@H]1[C@H](N)[C@H]1Oc1ccccc1 | 1 |
| CSCc1ncsc1C(=O)N[C@@H]1[C@@H](N)[C@@H]1Oc1ccccc1 | 0 |

**C8H11F3O3**

| isomer | enthalpy above the lowest of these (kJ/mol) |
| --- | --- |
| C=C[C@@H](OC/C=C\CO)OC(F)(F)F | 9 |
| C=C[C@@H](OC/C=C/CO)OC(F)(F)F | 0 |

**C8H8O**

| isomer | enthalpy above the lowest of these (kJ/mol) |
| --- | --- |
| C#CCC=C=CCC=O | 340 |
| C#CC#CCCC(C)=O | 287 |
| CC#C/C=C\C=C\C=O | 227 |
| CC=C=Cc1ccco1 | 185 |
| O=C[C@@H]1[C@H]2C=CC=C[C@@H]12 | 133 |
| O=CC1C=CC=CC=C1 | 130 |
| C=COc1ccccc1 | 68 |
| O=CCc1ccccc1 | 0 |

**C10H14F2**

| isomer | enthalpy above the lowest of these (kJ/mol) |
| --- | --- |
| CC(C)[C@H]1C=C[C@H](C(F)F)C=C1 | 1 |
| CC(C)[C@H]1C=C[C@@H](C(F)F)C=C1 | 0 |

**C11H14O2Si**

| isomer | enthalpy above the lowest of these (kJ/mol) |
| --- | --- |
| Cc1ccc([C@@H]2C(=O)OC[C@@H]2[SiH3])cc1 | 2 |
| Cc1ccc([C@@H]2C(=O)OC[C@H]2[SiH3])cc1 | 0 |

**C15H23BrN4**

| isomer | enthalpy above the lowest of these (kJ/mol) |
| --- | --- |
| CC[C@@H]1[C@@H](Cc2ccnnn2)C[C@@H]2CN[C@@H]2CC[C@H]1Br | 20 |
| CC[C@@H]1[C@@H](Cc2ccnnn2)C[C@H]2CN[C@H]2CC[C@H]1Br | 8 |
| CC[C@@H]1[C@@H](Cc2ccnnn2)C[C@H]2CN[C@@H]2CC[C@H]1Br | 6 |
| CC[C@@H]1[C@@H](Cc2ccnnn2)C[C@@H]2CN[C@@H]2CC[C@@H]1Br | 0 |